Reaction energies, calculated (isolated molecules, 298.15 K, machine-learned potential, ±2 kJ/mol):

reaction: type | ΔH (kJ/mol) | Gibbs energy of reaction (kJ/mol)
FC(F)(F)OCP + chlorine, ClCl → FC(F)(F)OC(P)Cl + hydrogen chloride, Cl: chlorination of a saturated carbon | -109.2 | -105.7
FC(F)(F)OCPCl + chlorine, ClCl → FC(F)(F)OC(Cl)PCl + hydrogen chloride, Cl: chlorination of a saturated carbon | -114.9 | -112.0
FC(F)CP + methane, C → CCP + FCF: exchange of groups with methane | 38.1 | 31.3
FCCP + chlorine, ClCl → FCC(P)Cl + hydrogen chloride, Cl: chlorination of a saturated carbon | -109.2 | -106.8
FCP + chlorine, ClCl → FC(P)Cl + hydrogen chloride, Cl: chlorination of a saturated carbon | -119.3 | -117.5
N#CCCP + water, O → NC(=O)CCP: addition of water to the C≡N bond | -73.8 | -28.7
N#CCCPCCl + methane, C → acetonitrile, CC#N + CCPCCl: exchange of groups with methane | 4.9 | -2.0
N#CCP + methane, C → acetonitrile, CC#N + methylphosphine, CP: exchange of groups with methane | 1.5 | -3.0
N#CCPCB(O)O + water, O → NC(=O)CPCB(O)O: addition of water to the C≡N bond | -90.6 | -40.4
N#CCPCCF + methane, C → acetonitrile, CC#N + CPCCF: exchange of groups with methane | 8.8 | 0.4
N#CCP[N+](=O)[O-] + methane, C → acetonitrile, CC#N + CP[N+](=O)[O-]: exchange of groups with methane | -14.5 | -19.9
NC(=O)CP + methane, C → acetamide, CC(N)=O + methylphosphine, CP: exchange of groups with methane | 8.7 | -2.2